# Vibrations, calculated (gas phase, harmonic)

## FCCSCCF, C4H8F2S

Harmonic vibrations (cm^-1): 50, 94, 105, 125, 216, 254, 284, 392, 400, 750, 751, 796, 797, 999, 1045, 1047, 1076, 1085, 1090, 1228, 1231, 1249, 1275, 1311, 1321, 1414, 1418, 1475, 1484, 1521, 1523, 3065, 3067, 3073, 3075, 3116, 3117, 3138, 3141
Zero-point energy: 75.2 kcal/mol
Entropy at 298.15 K (vibrations below 60 cm^-1 counted as 60): 383.0 J/(mol K)
Rotational constants (GHz): 3.510, 0.904, 0.777

## FCSCF, C2H4F2S

Harmonic vibrations (cm^-1): 71, 122, 231, 400, 410, 743, 772, 905, 1011, 1028, 1045, 1262, 1278, 1347, 1372, 1489, 1491, 3081, 3082, 3151, 3153
Zero-point energy: 39.2 kcal/mol
Entropy at 298.15 K (vibrations below 60 cm^-1 counted as 60): 321.9 J/(mol K)
Rotational constants (GHz): 6.325, 2.532, 2.131